# Calculated enthalpies of isomers of C7H3F3N4O (gas phase, 298.15 K, from a machine-learned potential, ±3 kJ/mol)

isomer: enthalpy above the lowest of these (kJ/mol)
C=Cc1nnc2nc(C(F)(F)F)oc2n1: 182
FC(F)(F)Oc1cnc2nncnc2c1: 118
FC(F)(F)Oc1ncc2nccnc2n1: 0